# Conformers (computed, isolated molecules, atoms numbered as in the SMILES, hydrogens last, ±0.4 kJ/mol)

## C[C@@H]1C[C@@H](N)[C@]2(Cl)CNC[C@H]2[C@@]1(N)OC[C@@H](O)[Si](C)(C)C

conformer	shape	relative energy (kJ/mol)
1	C3-C4-N5-H29 65°; C11-C12-N13-H37 57°; C11-C12-O14-C15 -69°; C12-O14-C15-C16 -154°; O14-C15-C16-O17 57°; C1 on C2 axial; N5 on C4 equatorial; Cl7 on C6 axial; C8 on C6 equatorial; C10 on C11 equatorial; N13 on C12 equatorial; O14 on C12 axial	0.00
2	C3-C4-N5-H29 -60°; C11-C12-N13-H37 69°; C11-C12-O14-C15 -175°; C12-O14-C15-C16 -168°; O14-C15-C16-O17 58°; C1 on C2 axial; N5 on C4 equatorial; Cl7 on C6 axial; C8 on C6 equatorial; C10 on C11 equatorial; N13 on C12 equatorial; O14 on C12 axial	14.15
3	C3-C4-N5-H29 -54°; C11-C12-N13-H37 174°; C11-C12-O14-C15 -80°; C12-O14-C15-C16 161°; O14-C15-C16-O17 -67°	19.92
4	C3-C4-N5-H29 67°; C11-C12-N13-H37 -55°; C11-C12-O14-C15 -84°; C12-O14-C15-C16 165°; O14-C15-C16-O17 58°	22.55

## C[C@@H]1C[C@@H](N)[C@]2(Cl)CNC[C@H]2[C@]1(N)OC[C@H](O)[Si](C)(C)C

conformer	shape	relative energy (kJ/mol)
1	C3-C4-N5-H29 -175°; C11-C12-N13-H37 75°; C11-C12-O14-C15 178°; C12-O14-C15-C16 175°; O14-C15-C16-O17 -57°; C1 on C2 axial; N5 on C4 equatorial; Cl7 on C6 axial; C8 on C6 equatorial; C10 on C11 equatorial; N13 on C12 axial; O14 on C12 equatorial; hydrogen bond O17-H···O14 2.25 Å	0.00
2	C3-C4-N5-H29 -175°; C11-C12-N13-H37 76°; C11-C12-O14-C15 176°; C12-O14-C15-C16 167°; O14-C15-C16-O17 -73°; C1 on C2 axial; N5 on C4 equatorial; Cl7 on C6 axial; C8 on C6 equatorial; C10 on C11 equatorial; N13 on C12 axial; O14 on C12 equatorial	13.39
3	C3-C4-N5-H29 -58°; C11-C12-N13-H37 -53°; C11-C12-O14-C15 176°; C12-O14-C15-C16 -157°; O14-C15-C16-O17 75°; C1 on C2 axial; N5 on C4 equatorial; Cl7 on C6 axial; C8 on C6 equatorial; C10 on C11 equatorial; N13 on C12 axial; O14 on C12 equatorial	20.44
4	C3-C4-N5-H29 66°; C11-C12-N13-H37 -61°; C11-C12-O14-C15 58°; C12-O14-C15-C16 167°; O14-C15-C16-O17 -58°; hydrogen bond O17-H···O14 2.26 Å	22.82
5	C3-C4-N5-H29 64°; C11-C12-N13-H37 -49°; C11-C12-O14-C15 66°; C12-O14-C15-C16 117°; O14-C15-C16-O17 -67°; hydrogen bond O17-H···N13 2.12 Å	24.68

## CC(=O)NC(C)=S

conformer	shape	relative energy (kJ/mol)
1	C1-C2-N4-C5 180°; C2-N4-C5-C6 0°	0.00
2	C1-C2-N4-C5 1°; C2-N4-C5-C6 180°	11.46
3	C1-C2-N4-C5 1°; C2-N4-C5-C6 0°	16.65
4	C1-C2-N4-C5 -179°; C2-N4-C5-C6 -180°	27.30

## CO[C@@]12CCC[C@H]1CNCC2

conformer	shape	relative energy (kJ/mol)
1	C1-O2-C3-C4 75°; O2 on C3 axial; C4 on C3 equatorial; C6 on C7 equatorial	0.00
2	C1-O2-C3-C4 76°; O2 on C3 axial; C4 on C3 equatorial; C6 on C7 equatorial	1.92
3	C1-O2-C3-C4 -42°; O2 on C3 axial; C4 on C3 equatorial; C6 on C7 equatorial	18.31
4	C1-O2-C3-C4 -50°; O2 on C3 axial; C4 on C3 equatorial; C6 on C7 equatorial	19.95
5	C1-O2-C3-C4 149°; O2 on C3 axial; C4 on C3 equatorial; C6 on C7 equatorial	29.36

## O=C(C[C@@H]1CO1)NCC(F)(F)F

conformer	shape	relative energy (kJ/mol)
1	O1-C2-C3-C4 -129°; C2-C3-C4-C5 20°; O1-C2-N7-C8 7°; C2-N7-C8-C9 101°; N7-C8-C9-F10 -61°; hydrogen bond N7-H···O6 2.04 Å	0.00
2	O1-C2-C3-C4 136°; C2-C3-C4-C5 141°; O1-C2-N7-C8 -4°; C2-N7-C8-C9 -105°; N7-C8-C9-F10 59°; hydrogen bond N7-H···O6 2.08 Å	0.62
3	O1-C2-C3-C4 131°; C2-C3-C4-C5 140°; O1-C2-N7-C8 2°; C2-N7-C8-C9 107°; N7-C8-C9-F10 179°; hydrogen bond N7-H···O6 2.10 Å	0.78

## CC(C)(C)OC(=O)c1cn(C#N)cn1

conformer	shape	relative energy (kJ/mol)
1	C1-C2-O5-C6 -62°; C2-O5-C6-O7 0°; O5-C6-C8-C9 180°	0.00
2	C1-C2-O5-C6 62°; C2-O5-C6-O7 0°; O5-C6-C8-C9 0°	2.38